# Bonds broken and formed (calculated, isolated molecules, 298.15 K, bond dissociation enthalpies in kJ/mol, ±2 kJ/mol)

O=[N+]([O-])C1CCN(CO)C1 + ammonia (N) -> hydroxylamine (NO) + CN1CCC([N+](=O)[O-])C1: ΔH 170.8 kJ/mol
  broken: O-C in O=[N+]([O-])C1CCN(CO)C1 379.8, N-H in ammonia (N) 448.6
  formed: O-N in hydroxylamine (NO) 265.9, C-H in CN1CCC([N+](=O)[O-])C1 391.7